# Heats of reaction, computed (isolated molecules, 298.15 K, ±3 kJ/mol)

reaction	type	heat of reaction (kJ/mol)	ΔG (kJ/mol)	log10 K
O=CC1CCCCC1Cc1ccccc1 + methane, C = CC1CCCCC1C=O + toluene, Cc1ccccc1	exchange of groups with methane	12	-4	0.7
O=CC1CCCCC1Cc1ccccc1 + chlorine, ClCl = O=CC1C(Cl)CCCC1Cc1ccccc1 + hydrogen chloride, Cl	chlorination of a saturated carbon	-126	-123	21.6
N#CC1CN(S)CCO1 + methane, C = hydrogen cyanide, C#N + CC1CN(S)CCO1	exchange of groups with methane	11	10	-1.7
N#CC1CN(S)CCO1 + chlorine, ClCl = N#CC1OCCN(S)C1Cl + hydrogen chloride, Cl	chlorination of a saturated carbon	-104	-101	17.6
CN(C)CC(=O)NCCN + water, O = CN(C)CC(=O)O + NCCN	hydrolysis of the C(=O)-N bond	38	33	-5.8
CN(C)CC(=O)NCCN + chlorine, ClCl = CN(CCl)CC(=O)NCCN + hydrogen chloride, Cl	chlorination of a saturated carbon	-137	-135	23.6
CC(=O)OCC(=O)CCc1ccccc1 + water, O = CC(=O)OCC(O)(O)CCc1ccccc1	hydration of the carbonyl group	-30	23	-4.0
CC(=O)OCC(=O)CCc1ccccc1 + methylamine, CN = CN=C(CCc1ccccc1)COC(C)=O + water, O	imine formation with methylamine	-7	1	-0.2
CSCC(=O)OCNC(C)=O + methane, C = CC(=O)NCOC=O + CCSC	exchange of groups with methane	37	26	-4.6
CSCC(=O)OCNC(C)=O + methane, C = ethane, CC + CSCC(=O)OCNC=O	exchange of groups with methane	38	37	-6.6
COCC(=O)N(C)CS(C)(=O)=O + water, O = CNCS(C)(=O)=O + COCC(=O)O	hydrolysis of the C(=O)-N bond	28	19	-3.2